Calculated bond lengths and angles (isolated molecules, atoms numbered as in the SMILES, hydrogens last)

CO[P@](=O)(O)OCN(C)C:

bond: length (Å)
C1-O2: 1.434
O2-P3: 1.583
P3=O4: 1.449
P3-O5: 1.560
P3-O6: 1.606
O6-C7: 1.416
C7-N8: 1.454
N8-C9: 1.461
N8-C10: 1.458
C1-H11: 1.086
C1-H12: 1.084
C1-H13: 1.089
O5-H14: 0.994
C7-H15: 1.091
C7-H16: 1.094
C9-H17: 1.087
C9-H18: 1.097
C9-H19: 1.087
C10-H20: 1.088
C10-H21: 1.097
C10-H22: 1.087

angle: value (degrees)
C1-O2-P3: 117.5
O2-P3-O4: 115.0
O2-P3-O5: 102.3
O2-P3-O6: 104.3
O4-P3-O5: 118.1
O4-P3-O6: 111.4
O5-P3-O6: 104.3
P3-O6-C7: 119.0
O6-C7-N8: 110.5
C7-N8-C9: 110.8
C7-N8-C10: 110.4
C9-N8-C10: 111.3

C#C/C(=C/O)C1CC1:

bond: length (Å)
C1#C2: 1.209
C2-C3: 1.426
C3=C4: 1.345
C4-O5: 1.350
C3-C6: 1.492
C6-C7: 1.518
C7-C8: 1.501
C8-C6: 1.498
C1-H9: 1.061
C4-H10: 1.079
O5-H11: 0.964
C6-H12: 1.083
C7-H13: 1.080
C7-H14: 1.080
C8-H15: 1.079
C8-H16: 1.079

angle: value (degrees)
C1-C2-C3: 177.5
C2-C3-C4: 119.7
C2-C3-C6: 118.9
C4-C3-C6: 121.4
C3-C4-O5: 124.7
C3-C6-C7: 119.6
C3-C6-C8: 119.1
C7-C6-C8: 59.7
C6-C7-C8: 59.5
C7-C8-C6: 60.8

C#C/C(=C\O)C1CC1:

bond: length (Å)
C1#C2: 1.210
C2-C3: 1.428
C3=C4: 1.345
C4-O5: 1.349
C3-C6: 1.486
C6-C7: 1.504
C7-C8: 1.503
C8-C6: 1.502
C1-H9: 1.062
C4-H10: 1.079
O5-H11: 0.966
C6-H12: 1.082
C7-H13: 1.079
C7-H14: 1.080
C8-H15: 1.079
C8-H16: 1.079

angle: value (degrees)
C1-C2-C3: 176.9
C2-C3-C4: 118.0
C2-C3-C6: 119.1
C4-C3-C6: 122.9
C3-C4-O5: 125.1
C3-C6-C7: 119.6
C3-C6-C8: 120.6
C7-C6-C8: 60.0
C6-C7-C8: 59.9
C7-C8-C6: 60.1

O=CC/C(O)=C\c1ccccc1:

bond: length (Å)
O1=C2: 1.211
C2-C3: 1.505
C3-C4: 1.501
C4-O5: 1.364
C4=C6: 1.340
C6-C7: 1.469
C7:C8: 1.400
C8:C9: 1.388
C9:C10: 1.391
C10:C11: 1.390
C11:C12: 1.391
C12:C7: 1.399
C2-H13: 1.102
C3-H14: 1.090
C3-H15: 1.098
O5-H16: 0.968
C6-H17: 1.083
C8-H18: 1.082
C9-H19: 1.081
C10-H20: 1.081
C11-H21: 1.081
C12-H22: 1.081

angle: value (degrees)
O1-C2-C3: 125.2
C2-C3-C4: 115.3
C3-C4-O5: 116.1
C3-C4-C6: 125.0
O5-C4-C6: 118.9
C4-C6-C7: 126.7
C6-C7-C8: 119.2
C6-C7-C12: 122.7
C8-C7-C12: 118.1
C7-C8-C9: 121.0
C8-C9-C10: 120.2
C9-C10-C11: 119.4
C10-C11-C12: 120.3
C11-C12-C7: 121.0

ONc1cnc(O)cn1:

bond: length (Å)
O1-N2: 1.421
N2-C3: 1.406
C3:C4: 1.390
C4:N5: 1.336
N5:C6: 1.319
C6-O7: 1.349
C6:C8: 1.396
C8:N9: 1.325
N9:C3: 1.332
O1-H10: 0.960
N2-H11: 1.013
C4-H12: 1.078
O7-H13: 0.963
C8-H14: 1.080

angle: value (degrees)
O1-N2-C3: 111.0
N2-C3-C4: 122.9
N2-C3-N9: 115.1
C4-C3-N9: 121.9
C3-C4-N5: 120.8
C4-N5-C6: 117.1
N5-C6-O7: 118.8
N5-C6-C8: 122.2
O7-C6-C8: 119.0
C6-C8-N9: 120.8
C8-N9-C3: 117.2

N/N=C/C1CC1:

bond: length (Å)
N1-N2: 1.390
N2=C3: 1.274
C3-C4: 1.468
C4-C5: 1.508
C5-C6: 1.497
C6-C4: 1.509
N1-H7: 1.007
N1-H8: 1.015
C3-H9: 1.096
C4-H10: 1.079
C5-H11: 1.080
C5-H12: 1.079
C6-H13: 1.079
C6-H14: 1.080

angle: value (degrees)
N1-N2-C3: 116.5
N2-C3-C4: 121.1
C3-C4-C5: 118.7
C3-C4-C6: 118.6
C5-C4-C6: 59.5
C4-C5-C6: 60.3
C5-C6-C4: 60.2